Reaction enthalpies from bond strengths (computed, isolated molecules, 298.15 K, bond dissociation enthalpies in kcal/mol, machine-learned potential, ±0.5 kcal/mol)

COCC1C=CCC1 + OO (hydrogen peroxide) -> COO (methyl hydroperoxide) + OCC1C=CCC1: ΔH -3.2 kcal/mol
  broken: O-C in COCC1C=CCC1 86.3, O-O in OO (hydrogen peroxide) 50.1
  formed: O-O in COO (methyl hydroperoxide) 44.1, C-O in OCC1C=CCC1 95.5